Isomers, computed (gas phase, 298.15 K)

C13H13NO2S (±0.7 kcal/mol):

isomer: enthalpy above the lowest of these (kcal/mol)
CS/C=C/C=C/C=C/c1ccc([N+](=O)[O-])cc1: 79.4
COc1ccc(-c2cccnc2[S@](C)=O)cc1: 23.2
CS(=O)(=O)c1ccc2ccc(C3CC3)cc2n1: 14.2
CS(=O)(=O)c1ccc(Cc2ccccc2)nc1: 0.4
O=C(Cc1cccs1)C[C@H](O)c1ccncc1: 0.0

C7H10O4 (±0.5 kcal/mol):

COCC(=O)/C=C/OC(C)=O: 17.1
CC#CC(O)(O)CCC(=O)O: 12.7
CO/C=C/C(=O)CCC(=O)O: 0.0

C11H13NO3 (±0.2 kcal/mol):

CO[C@H]1C(=O)OC[C@H]1c1ccc(N)cc1: 0.8
CO[C@H]1C(=O)OC[C@@H]1c1ccc(N)cc1: 0.0

C18H24FN3O (±0.3 kcal/mol):

O=C(NCC[C@H]1C[C@H]2[C@H]3CCCC[C@@H]3C[C@H]12)c1ncncc1F: 29.2
O=C(NCC[C@H]1C[C@H]2[C@@H]3CCCC[C@H]3C[C@H]12)c1ncncc1F: 21.7
O=C(NCC[C@H]1C[C@H]2[C@H]3CCCC[C@H]3C[C@@H]12)c1ncncc1F: 4.5
O=C(NCC[C@H]1C[C@H]2[C@H]3CCCC[C@@H]3C[C@@H]12)c1ncncc1F: 0.0

C8H9BrOS (±0.5 kcal/mol):

C[S@](=O)c1cccc(CBr)c1: 7.3
O=C[C@H](Br)CCc1cccs1: 0.0

C4H8O2S (±0.3 kcal/mol):

CS[C@H](O)C(C)=O: 1.5
CCC(=O)[C@H](O)S: 0.9
CC(=O)C[C@H](O)S: 0.0